Isomers (computed, gas phase, 298.15 K)

C11H16N2 (±0.6 kcal/mol):

isomer                              relative enthalpy (kcal/mol)
c1nc2c([nH]1)[C@@H]1CCCC[C@H]1CC2   0.0
c1nc2c([nH]1)[C@@H]1CCCCC[C@@H]1C2  17.3
c1ccc(N[C@@H]2CCCNC2)cc1            18.0
CN(C)c1cnc2c(c1)CCCC2               19.0
c1cncc(NCC2CCCC2)c1                 21.0
C(=C\[C@@H]1CCCNC1)/c1cc[nH]c1      32.4

C11H13NO2 (±0.2 kcal/mol):

isomer                             relative enthalpy (kcal/mol)
NC(=O)[C@@H]1CO[C@H](c2ccccc2)C1   0.0
NC(=O)[C@@H]1CO[C@@H](c2ccccc2)C1  0.2

C12H11F3N2O3S (±0.9 kcal/mol):

isomer                                   relative enthalpy (kcal/mol)
O=C(SCCCO)c1nc2cc(OC(F)(F)F)ccc2[nH]1    0.0
CCc1cccc(N)c1S(=O)(=O)c1cc(C(F)(F)F)on1  61.5

C13H22N2O5 (±0.3 kcal/mol):

isomer                                                            relative enthalpy (kcal/mol)
CN[C@@H]1CCCC[C@@H]2[C@H](C1)[C@@H]([N+](=O)[O-])O[C@H]2C(=O)OC   0.0
CN[C@@H]1CCCC[C@@H]2[C@H](C1)[C@H]([N+](=O)[O-])O[C@H]2C(=O)OC    1.7
CN[C@@H]1CCCC[C@@H]2[C@@H](C1)[C@@H]([N+](=O)[O-])O[C@H]2C(=O)OC  2.1
CN[C@@H]1CCCC[C@H]2[C@@H](C1)[C@H]([N+](=O)[O-])O[C@H]2C(=O)OC    4.9

C7H7F (±0.4 kcal/mol):

isomer                            relative enthalpy (kcal/mol)
FCc1ccccc1 (fluoromethylbenzene)  0.0
C#C[C@@H]1CCC=C1F                 52.0
C=C(C#CC)/C=C/F                   58.4
C#C/C=C\[C@@H]1C[C@@H]1F          72.5
C#CCC=C=CCF                       80.7
C#CCC[C@@H](F)C#C                 80.7

C7H12N2 (±0.19 kcal/mol):

isomer                   relative enthalpy (kcal/mol)
CN(C)C#C[C@@H]1C[N@]1C   0.0
CN(C)C#C[C@@H]1C[N@@]1C  0.4

C9H13N3O (±0.6 kcal/mol):

isomer                          relative enthalpy (kcal/mol)
Cc1ccc(NC(=O)NCN)cc1            0.0
NCCC(=O)Nc1cccc(N)c1            3.0
NCNC(=O)[C@@H](N)c1ccccc1       8.0
c1cncc(O[C@@H]2CCNCN2)c1        36.7
C=CCCc1cc(NN)cc(O)n1            42.9
C(=N\[C@@H]1CCCOC1)/c1cc[nH]n1  46.4

C16H11NO (±0.8 kcal/mol):

isomer                        relative enthalpy (kcal/mol)
O=C(c1ccccc1)c1ccc2ccccc2n1   0.0
O=C(c1ccccc1)c1ccc2ccncc2c1   1.3
O=C(c1ccccc1)c1cncc2ccccc12   2.8
O=C(c1ccccc1)c1cccc2cnccc12   3.0
C#Cc1cccc(COc2cncc(C#C)c2)c1  95.8